Computed electron affinities of radicals (gas phase, 298.15 K, ±1.7 kJ/mol)

radical: anion | electron affinity (kJ/mol)
CSc1coc([O])n1: CSc1coc([O-])n1 | 244
[NH]C=O: [NH-]C=O | 277